Reaction thermochemistry (calculated, gas phase, 298.15 K, machine-learned potential, ±2 kJ/mol)

| reaction | reaction enthalpy (kJ/mol) |
| --- | --- |
| Brc1ccnnn1 + Cl (hydrogen chloride) -> Clc1ccnnn1 + Br (hydrogen bromide) | 2.2 |
| Brc1ccnnn1 + O[N+](=O)[O-] (nitric acid) -> O=[N+]([O-])c1cnnnc1Br + O (water) | -75.1 |
| Brc1ccnnn1 + ClCl (chlorine) -> Clc1cnnnc1Br + Cl (hydrogen chloride) | -109.3 |
| Brc1ccnnn1 + ClCl (chlorine) -> Clc1cc(Br)nnn1 + Cl (hydrogen chloride) | -118.3 |
| Brc1ccnnn1 + O[N+](=O)[O-] (nitric acid) -> O=[N+]([O-])c1cc(Br)nnn1 + O (water) | -91.9 |